# Calculated electron affinities of radicals (gas phase, 298.15 K, from a machine-learned potential, ±0.5 kcal/mol)

radical: anion, electron affinity (kcal/mol)
C=CC[N]C(=O)NCC(C)=O: C=CC[N-]C(=O)NCC(C)=O, 64.6
C=CCNC(=O)[N]CC(C)=O: C=CCNC(=O)[N-]CC(C)=O, 66.8
C=CCNC(=O)N[CH]C(C)=O: C=CCNC(=O)N[CH-]C(C)=O, 45.5
[CH2]C(=O)CNC(=O)NCC=C: C=CCNC(=O)NCC([CH2-])=O, 58.8
C=CC([N]C=CC(C)(C)C)C1CCC1: C=CC([N-]C=CC(C)(C)C)C1CCC1, 33.4
CSc1ncccc1C([O])=O: CSc1ncccc1C(=O)[O-], 88.4